Distorted molecules: computed positions (Å), displacements from the relaxed shape (Å), forces (kcal/mol/Å, ±0.2) and work on the way back, half of force times distance (kcal/mol); atoms in the order of the SMILES, hydrogens last

C=C[C@H](N/C=C\c1ccncc1)OC(F)(F)F

Positions:
C1 -2.561 -3.355 0.045
C2 -2.464 -2.033 -0.146
C3 -1.783 -1.048 0.564
N4 -0.997 -0.163 -0.177
C5 0.100 -0.753 -0.954
C6 1.093 -0.215 -1.463
C7 1.551 1.199 -1.091
C8 0.771 2.282 -1.044
C9 1.259 3.503 -0.860
N10 2.470 3.803 -0.656
C11 3.324 2.764 -0.901
C12 2.888 1.503 -1.145
O13 -1.060 -1.831 1.598
C14 -0.791 -1.167 2.806
F15 -1.884 -0.964 3.484
F16 -0.039 -1.967 3.587
F17 -0.140 0.045 2.596
H18 -2.119 -3.833 0.847
H19 -3.174 -3.952 -0.595
H20 -3.054 -1.615 -0.964
H21 -2.463 -0.389 1.248
H22 -0.703 0.617 0.321
H23 -0.175 -1.843 -1.269
H24 1.777 -0.786 -2.008
H25 -0.337 2.121 -1.111
H26 0.543 4.389 -0.549
H27 4.392 3.020 -0.764
H28 3.657 0.737 -1.297

Displacements:
C1 0.023 -0.012 0.001
C2 0.064 0.002 0.040
C3 -0.019 -0.001 -0.078
N4 -0.039 0.029 -0.010
C5 0.092 0.021 0.027
C6 -0.025 -0.033 -0.008
C7 -0.004 0.010 0.099
C8 0.094 0.019 -0.020
C9 0.071 -0.028 -0.094
N10 -0.019 -0.005 0.009
C11 -0.004 -0.018 -0.056
C12 -0.031 0.019 -0.035
O13 -0.074 -0.022 -0.013
C14 -0.024 0.033 0.027
F15 0.015 -0.002 0.030
F16 -0.042 0.007 0.067
F17 0.018 0.057 -0.045
H18 -0.070 -0.039 -0.019
H19 -0.002 0.033 0.000
H20 0.009 -0.025 0.050
H21 -0.007 0.027 0.050
H22 -0.054 -0.023 0.009
H23 0.017 -0.038 -0.035
H24 -0.002 0.013 0.039
H25 0.053 -0.014 0.028
H26 0.030 0.021 0.091
H27 0.009 0.005 0.006
H28 0.002 0.035 -0.056

Forces:
C1 -11.1 31.4 -15.6
C2 -64.4 -51.1 -69.8
C3 13.3 60.8 115.6
N4 39.7 -42.5 -55.2
C5 -188.3 -117.9 47.1
C6 118.3 124.1 -5.6
C7 15.1 -65.4 -52.4
C8 -118.9 -44.0 -5.8
C9 -91.5 111.6 52.0
N10 98.3 -4.8 -10.7
C11 20.5 45.4 22.8
C12 51.8 -31.3 4.0
O13 35.4 25.4 48.9
C14 23.1 -26.8 -43.2
F15 -19.4 21.2 6.7
F16 -1.0 20.4 -25.7
F17 -21.7 -40.1 12.7
H18 22.9 -18.4 31.2
H19 -5.5 -2.0 -8.3
H20 5.2 -2.9 -0.3
H21 13.7 -22.4 -37.8
H22 10.5 35.2 25.1
H23 12.8 46.7 18.5
H24 19.7 -15.1 -19.0
H25 25.0 11.1 -0.5
H26 23.1 -42.5 -27.7
H27 -16.7 -8.9 -8.2
H28 -10.1 3.1 1.0

Work:
C1 0.3
C2 3.5
C3 4.7
N4 1.1
C5 9.3
C6 3.5
C7 3.0
C8 5.9
C9 7.3
N10 1.0
C11 1.1
C12 1.2
O13 1.9
C14 1.3
F15 0.1
F16 0.8
F17 1.6
H18 0.7
H19 0.0
H20 -0.1
H21 1.3
H22 0.6
H23 1.1
H24 0.5
H25 -0.6
H26 1.4
H27 0.1
H28 0.0

Sum of the work: 52.5 kcal/mol. Energy above the relaxed shape: 51.7 kcal/mol

CN(C)[C@H](Br)CCc1ccccc1

Positions:
C1 2.627 -0.961 1.390
N2 1.819 0.052 0.737
C3 2.694 1.173 0.264
C4 0.605 0.363 1.341
Br5 0.851 1.267 3.200
C6 -0.338 -0.796 1.579
C7 -0.679 -1.527 0.272
C8 -1.324 -0.616 -0.737
C9 -0.588 -0.066 -1.786
C10 -1.181 0.814 -2.687
C11 -2.521 1.156 -2.548
C12 -3.265 0.613 -1.508
C13 -2.669 -0.266 -0.610
H14 2.062 -1.881 1.514
H15 2.972 -0.623 2.374
H16 3.491 -1.173 0.765
H17 1.961 1.906 -0.203
H18 3.017 1.730 1.212
H19 3.408 0.893 -0.309
H20 0.123 1.173 0.804
H21 0.089 -1.489 2.303
H22 -1.246 -0.393 2.026
H23 0.227 -1.960 -0.152
H24 -1.355 -2.349 0.510
H25 0.457 -0.327 -1.888
H26 -0.597 1.231 -3.495
H27 -2.983 1.839 -3.248
H28 -4.309 0.869 -1.396
H29 -3.255 -0.688 0.198

Displacements:
C1 0.000 0.000 0.000
N2 0.000 0.000 0.000
C3 0.097 -0.039 -0.078
C4 0.000 0.000 0.000
Br5 0.000 0.000 0.000
C6 0.000 0.000 0.000
C7 0.000 0.000 0.000
C8 0.000 0.000 0.000
C9 0.000 0.000 0.000
C10 0.000 0.000 0.000
C11 0.000 0.000 0.000
C12 0.000 0.000 0.000
C13 0.000 0.000 0.000
H14 0.000 0.000 0.000
H15 0.000 0.000 0.000
H16 0.000 0.000 0.000
H17 0.000 0.000 0.000
H18 0.000 0.000 0.000
H19 0.000 0.000 0.000
H20 0.000 0.000 0.000
H21 0.000 0.000 0.000
H22 0.000 0.000 0.000
H23 0.000 0.000 0.000
H24 0.000 0.000 0.000
H25 0.000 0.000 0.000
H26 0.000 0.000 0.000
H27 0.000 0.000 0.000
H28 0.000 0.000 0.000
H29 0.000 0.000 0.000

Forces:
C1 -2.6 -2.2 1.5
N2 25.5 -1.9 -15.5
C3 -172.5 78.1 134.3
C4 9.5 8.3 -5.6
Br5 0.4 0.7 0.7
C6 0.6 -1.0 -0.8
C7 0.8 0.4 0.4
C8 -0.5 -0.1 -0.3
C9 0.0 0.3 -0.3
C10 0.5 -0.6 0.4
C11 -0.2 1.1 -1.1
C12 0.0 -0.9 0.9
C13 0.0 0.4 0.1
H14 0.6 -1.0 0.5
H15 0.1 -0.1 -0.3
H16 0.1 -0.7 0.1
H17 27.6 -18.8 0.8
H18 5.0 -16.0 -29.6
H19 105.8 -46.3 -86.1
H20 -0.4 0.5 -0.5
H21 0.1 -0.1 0.1
H22 0.4 0.3 0.0
H23 -0.1 0.2 0.1
H24 -0.4 -0.3 0.2
H25 -0.2 0.1 0.0
H26 0.0 0.0 0.0
H27 0.2 -0.4 0.3
H28 -0.3 0.1 0.0
H29 0.0 0.0 -0.2

Work:
C1 0.0
N2 0.0
C3 15.1
C4 0.0
Br5 0.0
C6 0.0
C7 0.0
C8 0.0
C9 0.0
C10 0.0
C11 0.0
C12 0.0
C13 0.0
H14 0.0
H15 0.0
H16 0.0
H17 0.0
H18 0.0
H19 0.0
H20 0.0
H21 0.0
H22 0.0
H23 0.0
H24 0.0
H25 0.0
H26 0.0
H27 0.0
H28 0.0
H29 0.0

Sum of the work: 15.1 kcal/mol. Energy above the relaxed shape: 13.9 kcal/mol